## Computed tautomeric equilibria (gas phase, 298.15 K, ±0.5 kcal/mol)

tautomer A,tautomer B,ΔH (A to B) (kcal/mol),ΔG (A to B) (kcal/mol),B at equilibrium (%)
CC(=O)OCC(N)CC1CC1,C=C(O)OCC(N)CC1CC1,27.5,29.0,<1
CC(=O)OCC(N)CC=O,CC(=O)OCC(N)C=CO,4.9,5.2,<1
CC(=O)OCC(N)CC=O,C=C(O)OCC(N)C=CO,31.2,32.0,<1
CC(=O)OCC(N)CC=O,C=C(O)OCC(N)CC=O,26.0,26.3,<1
CC(=O)OCC(N)CCO,C=C(O)OCC(N)CCO,25.5,26.0,<1
CC(=O)OCC(N)CCc1ccccc1,C=C(O)OCC(N)CCc1ccccc1,26.3,26.7,<1
CC(=O)OCC(N)CN,C=C(O)OCC(N)CN,25.1,26.0,<1
CC(=O)OCC(N)COC(C)=O,C=C(O)OCC(N)COC(=C)O,53.8,54.0,<1
CC(=O)OCC(N)COC(C)=O,C=C(O)OCC(N)COC(C)=O,25.8,26.3,<1
CC(=O)OCC(N)CS(C)(=O)=O,C=C(O)OCC(N)CS(C)(=O)=O,26.9,27.3,<1
CC(=O)OCC(N)Cc1ccccc1,C=C(O)OCC(N)Cc1ccccc1,24.4,25.5,<1